# Enthalpies of isomers of C7H12O4, computed (gas phase, 298.15 K, machine-learned potential, ±0.9 kJ/mol)

| isomer | ΔH relative to the lowest isomer listed (kJ/mol) |
| --- | --- |
| CO/C(O)=C/C(=O)CCCO | 0 |
| CO/C(O)=C\C(=O)CCCO | 65 |